**Computed electron affinities of radicals (isolated molecules, 298.15 K, ±0.03 eV)**

{"radical": "C1CCC([N]CC2CCNCC2)CC1", "anion": "C1CCC([N-]CC2CCNCC2)CC1", "electron_affinity_ev": 0.998}
{"radical": "C1CCC(NCC2CC[N]CC2)CC1", "anion": "C1CCC(NCC2CC[N-]CC2)CC1", "electron_affinity_ev": 0.909}